Computed enthalpies of isomers of C7H16NO3P (gas phase, 298.15 K, ±0.2 kcal/mol)

isomer,ΔH relative to the lowest isomer listed (kcal/mol)
CC(=O)N[C@H](O)[C@@H](O)CP(C)C,0.0
CC(=O)N[C@H](O)[C@H](O)CP(C)C,0.0